Calculated enthalpies of homolysis (gas phase, 298.15 K, ±0.4 kcal/mol)

**COCCCS(C)(=O)=O**

bond,radicals formed,enthalpy of homolysis (kcal/mol)
C-O,methyl radical ([CH3]) + CS(=O)(=O)CCC[O],83.9
C-O,methoxy radical (C[O]) + [CH2]CCS(C)(=O)=O,86.8
C-C,[CH2]OC + [CH2]CS(C)(=O)=O,86.4
C-C,[CH2]COC + [CH2]S(C)(=O)=O,94.1
C-S,[CH2]CCOC + C[S](=O)=O,72.9
C-S,COCCC[S](=O)=O + methyl radical ([CH3]),71.4
C-H,[CH2]OCCCS(C)(=O)=O + hydrogen atom ([H]),96.6
C-H,CO[CH]CCS(C)(=O)=O + hydrogen atom ([H]),95.1
C-H,COC[CH]CS(C)(=O)=O + hydrogen atom ([H]),98.9
C-H,COCC[CH]S(C)(=O)=O + hydrogen atom ([H]),100.0
C-H,[CH2]S(=O)(=O)CCCOC + hydrogen atom ([H]),104.6

**COCCCSC**

bond,radicals formed,enthalpy of homolysis (kcal/mol)
C-O,methyl radical ([CH3]) + CSCCC[O],83.3
C-O,methoxy radical (C[O]) + [CH2]CCSC,86.4
C-C,[CH2]OC + [CH2]CSC,86.1
C-C,[CH2]COC + [CH2]SC,82.8
C-S,[CH2]CCOC + C[S],73.4
C-S,COCCC[S] + methyl radical ([CH3]),73.0
C-H,[CH2]OCCCSC + hydrogen atom ([H]),96.2
C-H,CO[CH]CCSC + hydrogen atom ([H]),95.4
C-H,COC[CH]CSC + hydrogen atom ([H]),98.9
C-H,COCC[CH]SC + hydrogen atom ([H]),93.2
C-H,[CH2]SCCCOC + hydrogen atom ([H]),93.0

**COCCCc1ccc(C#N)cc1**

bond,radicals formed,enthalpy of homolysis (kcal/mol)
C-O,methyl radical ([CH3]) + N#Cc1ccc(CCC[O])cc1,84.6
C-O,methoxy radical (C[O]) + [CH2]CCc1ccc(C#N)cc1,87.1
C-C,[CH2]OC + [CH2]Cc1ccc(C#N)cc1,88.2
C-C,[CH2]COC + [CH2]c1ccc(C#N)cc1,78.8
C-C,[CH2]CCOC + N#Cc1cc[c]cc1,105.0
C-C,COCCCc1cc[c]cc1 + [C]#N,134.6
C-H,[CH2]OCCCc1ccc(C#N)cc1 + hydrogen atom ([H]),96.8
C-H,CO[CH]CCc1ccc(C#N)cc1 + hydrogen atom ([H]),95.3
C-H,COC[CH]Cc1ccc(C#N)cc1 + hydrogen atom ([H]),100.5
C-H,COCC[CH]c1ccc(C#N)cc1 + hydrogen atom ([H]),88.5
C-H,COCCCc1[c]cc(C#N)cc1 + hydrogen atom ([H]),113.1
C-H,COCCCc1c[c]c(C#N)cc1 + hydrogen atom ([H]),114.2

**COCCOc1ccccc1**

bond,radicals formed,enthalpy of homolysis (kcal/mol)
C-O,methyl radical ([CH3]) + [O]CCOc1ccccc1,83.7
C-O,methoxy radical (C[O]) + [CH2]COc1ccccc1,85.6
C-C,[CH2]OC + [CH2]Oc1ccccc1,84.1
C-O,[CH2]COC + phenoxy radical ([O]c1ccccc1),66.8
C-O,COCC[O] + phenyl radical ([c]1ccccc1),101.3
C-H,[CH2]OCCOc1ccccc1 + hydrogen atom ([H]),96.5
C-H,CO[CH]COc1ccccc1 + hydrogen atom ([H]),94.9
C-H,COC[CH]Oc1ccccc1 + hydrogen atom ([H]),96.0
C-H,COCCOc1[c]cccc1 + hydrogen atom ([H]),112.8
C-H,COCCOc1c[c]ccc1 + hydrogen atom ([H]),112.4
C-H,COCCOc1cc[c]cc1 + hydrogen atom ([H]),113.7

**COCCP(C)C**

bond,radicals formed,enthalpy of homolysis (kcal/mol)
C-O,methyl radical ([CH3]) + CP(C)CC[O],84.2
C-O,methoxy radical (C[O]) + [CH2]CP(C)C,84.6
C-C,[CH2]OC + [CH2]P(C)C,81.6
C-P,[CH2]COC + C[P]C,73.7
C-P,COCC[P]C + methyl radical ([CH3]),74.6
C-H,[CH2]OCCP(C)C + hydrogen atom ([H]),96.5
C-H,CO[CH]CP(C)C + hydrogen atom ([H]),94.0
C-H,COC[CH]P(C)C + hydrogen atom ([H]),96.4
C-H,[CH2]P(C)CCOC + hydrogen atom ([H]),98.0

**COCCS(C)(=O)=O**

bond,radicals formed,enthalpy of homolysis (kcal/mol)
C-O,methyl radical ([CH3]) + CS(=O)(=O)CC[O],85.1
C-O,methoxy radical (C[O]) + [CH2]CS(C)(=O)=O,85.9
C-C,[CH2]OC + [CH2]S(C)(=O)=O,90.7
C-S,[CH2]COC + C[S](=O)=O,73.7
C-S,COCC[S](=O)=O + methyl radical ([CH3]),72.5
C-H,[CH2]OCCS(C)(=O)=O + hydrogen atom ([H]),97.3
C-H,CO[CH]CS(C)(=O)=O + hydrogen atom ([H]),93.9
C-H,COC[CH]S(C)(=O)=O + hydrogen atom ([H]),102.9
C-H,[CH2]S(=O)(=O)CCOC + hydrogen atom ([H]),104.4

**COCC[N+](=O)[O-]**

bond,radicals formed,enthalpy of homolysis (kcal/mol)
C-O,methyl radical ([CH3]) + [O]CC[N+](=O)[O-],85.4
C-O,methoxy radical (C[O]) + [CH2]C[N+](=O)[O-],86.4
C-C,[CH2]OC + [CH2][N+](=O)[O-],87.1
C-H,[CH2]OCC[N+](=O)[O-] + hydrogen atom ([H]),97.3
C-H,CO[CH]C[N+](=O)[O-] + hydrogen atom ([H]),93.8
C-H,COC[CH][N+](=O)[O-] + hydrogen atom ([H]),100.4
C-N,[CH2]COC + O=[N+][O-],61.9

**COCC[SiH3]**

bond,radicals formed,enthalpy of homolysis (kcal/mol)
C-O,methyl radical ([CH3]) + [O]CC[SiH3],85.1
C-O,methoxy radical (C[O]) + [CH2]C[SiH3],84.0
C-C,[CH2]OC + [CH2][SiH3],84.2
C-Si,[CH2]COC + [SiH3],86.8
C-H,[CH2]OCC[SiH3] + hydrogen atom ([H]),96.4
C-H,CO[CH]C[SiH3] + hydrogen atom ([H]),94.0
C-H,COC[CH][SiH3] + hydrogen atom ([H]),97.4
Si-H,COCC[SiH2] + hydrogen atom ([H]),92.7